Proton affinities, calculated (gas phase, 298.15 K, ±0.02 eV)

**CCOC(=O)C(N)OC**

{"ion_formed": "CCOC(=O)C([NH3+])OC", "atom": "N", "proton_affinity_ev": 9.410}
{"ion_formed": "CCOC(=[OH+])C(N)OC", "atom": "O", "proton_affinity_ev": 9.022}
{"ion_formed": "CCOC(=O)C(N)[OH+]C", "atom": "O", "proton_affinity_ev": 8.888}

**CCOC(=O)C(N)OC(C)=O**

{"ion_formed": "CCOC(=O)C([NH3+])OC(C)=O", "atom": "N", "proton_affinity_ev": 9.389}
{"ion_formed": "CCOC(=[OH+])C(N)OC(C)=O", "atom": "O", "proton_affinity_ev": 9.101}

**CCOC(=O)C(N)S**

{"ion_formed": "CCOC(=O)C([NH3+])S", "atom": "N", "proton_affinity_ev": 9.283}
{"ion_formed": "CCOC(=[OH+])C(N)S", "atom": "O", "proton_affinity_ev": 8.916}

**CCOC(=O)C(N)S(C)(=O)=O**

{"ion_formed": "CCOC(=O)C([NH3+])S(C)(=O)=O", "atom": "N", "proton_affinity_ev": 9.167}
{"ion_formed": "CCOC(=[OH+])C(N)S(C)(=O)=O", "atom": "O", "proton_affinity_ev": 8.782}
{"ion_formed": "CCOC(=O)C(N)S(C)(=O)=[OH+]", "atom": "O", "proton_affinity_ev": 8.745}

**CCOC(=O)C(N)SC**

{"ion_formed": "CCOC(=O)C([NH3+])SC", "atom": "N", "proton_affinity_ev": 9.422}
{"ion_formed": "CCOC(=[OH+])C(N)SC", "atom": "O", "proton_affinity_ev": 9.023}

**CN(C)C(N)C(=O)OCBr**

{"ion_formed": "C[NH+](C)C(N)C(=O)OCBr", "atom": "N", "proton_affinity_ev": 9.921}
{"ion_formed": "CN(C)C([NH3+])C(=O)OCBr", "atom": "N", "proton_affinity_ev": 9.509}

**CN(C)C(N)C(=O)OCC#N**

{"ion_formed": "C[NH+](C)C(N)C(=O)OCC#N", "atom": "N", "proton_affinity_ev": 9.853}
{"ion_formed": "CN(C)C([NH3+])C(=O)OCC#N", "atom": "N", "proton_affinity_ev": 9.406}

**CN(C)C(N)C(=O)OCC(=O)O**

{"ion_formed": "C[NH+](C)C(N)C(=O)OCC(=O)O", "atom": "N", "proton_affinity_ev": 10.206}
{"ion_formed": "CN(C)C([NH3+])C(=O)OCC(=O)O", "atom": "N", "proton_affinity_ev": 9.614}

**CN(C)C(N)C(=O)OCC(C)(C)C**

{"ion_formed": "C[NH+](C)C(N)C(=O)OCC(C)(C)C", "atom": "N", "proton_affinity_ev": 10.129}
{"ion_formed": "CN(C)C([NH3+])C(=O)OCC(C)(C)C", "atom": "N", "proton_affinity_ev": 9.687}
{"ion_formed": "CN(C)C(N)C(=[OH+])OCC(C)(C)C", "atom": "O", "proton_affinity_ev": 9.266}

**CN(C)C(N)C(=O)OCC1CC1**

{"ion_formed": "C[NH+](C)C(N)C(=O)OCC1CC1", "atom": "N", "proton_affinity_ev": 10.159}
{"ion_formed": "CN(C)C([NH3+])C(=O)OCC1CC1", "atom": "N", "proton_affinity_ev": 9.735}
{"ion_formed": "CN(C)C(N)C(=[OH+])OCC1CC1", "atom": "O", "proton_affinity_ev": 9.279}

**CN(C)C(N)C(=O)OCC=O**

{"ion_formed": "C[NH+](C)C(N)C(=O)OCC=O", "atom": "N", "proton_affinity_ev": 10.187}
{"ion_formed": "CN(C)C([NH3+])C(=O)OCC=O", "atom": "N", "proton_affinity_ev": 9.630}

**CN(C)C(N)C(=O)OCCO**

{"ion_formed": "C[NH+](C)C(N)C(=O)OCCO", "atom": "N", "proton_affinity_ev": 10.174}
{"ion_formed": "CN(C)C([NH3+])C(=O)OCCO", "atom": "N", "proton_affinity_ev": 9.683}
{"ion_formed": "CN(C)C(N)C(=[OH+])OCCO", "atom": "O", "proton_affinity_ev": 9.216}